**Conformers of C[C@@H](Cc1ccc(F)cc1)OC(=O)CN(C)C, computed (isolated molecules, atoms numbered as in the SMILES, hydrogens last, from a machine-learned potential, ±0.1 kcal/mol)**

conformer	shape	energy above the lowest (kcal/mol)
1	C1-C2-C3-C4 -71°; C2-C3-C4-C5 104°; C1-C2-O11-C12 157°; C2-O11-C12-O13 -1°; O11-C12-C14-N15 -179°	0.00
2	C1-C2-C3-C4 -177°; C2-C3-C4-C5 -90°; C1-C2-O11-C12 93°; C2-O11-C12-O13 -2°; O11-C12-C14-N15 -176°	0.25
3	C1-C2-C3-C4 -71°; C2-C3-C4-C5 -72°; C1-C2-O11-C12 157°; C2-O11-C12-O13 1°; O11-C12-C14-N15 -180°	0.59
4	C1-C2-C3-C4 56°; C2-C3-C4-C5 70°; C1-C2-O11-C12 78°; C2-O11-C12-O13 1°; O11-C12-C14-N15 21°	0.75
5	C1-C2-C3-C4 -178°; C2-C3-C4-C5 88°; C1-C2-O11-C12 85°; C2-O11-C12-O13 -3°; O11-C12-C14-N15 176°	0.90